# Reaction enthalpies from bond strengths, computed (gas phase, 298.15 K, bond dissociation enthalpies in kJ/mol, ±2 kJ/mol)

CSCNC(=O)CP(=O)(O)O + C → CCNC(=O)CP(=O)(O)O + CS
Broken: C-S in CSCNC(=O)CP(=O)(O)O 283.7, C-H in C 438.0
Formed: C-C in CCNC(=O)CP(=O)(O)O 355.0, S-H in CS 360.3
ΔH = 721.7 - 715.3 = 6.4 kJ/mol